Dissociation curves of CBr and N#N, Br···N, computed (isolated molecules, molecules kept rigid in the shapes that they have in contact, zero with the same shapes far apart, machine-learned potential, ±0.4 kJ/mol)

distance (Å): energy (kJ/mol)
- 3.30: -2
- 3.50: -4
- 3.70: -4
- 3.90: -4
- 4.10: -3
- 4.40: -3
- 4.70: -2
- 5.20: -1
- 5.70: -1
- 6.70: 0
- 7.70: 0
- 9.70: 0